## Calculated reaction energies (gas phase, 298.15 K, ±2 to 4 kJ/mol)

reaction: ΔH (kJ/mol) | ΔG (kJ/mol) | log10 K
OB(O)c1n[nH]c2c1CCCC2 + ClCl (chlorine) ⇌ OB(O)c1n[nH]c2c1CCCC2Cl + Cl (hydrogen chloride): -99.1 | -97.3 | 17.0
OB(O)c1n[nH]c2c1CCCC2 + ClCl (chlorine) ⇌ OB(O)c1n[nH]c2c1C(Cl)CCC2 + Cl (hydrogen chloride): -130.2 | -127.4 | 22.3
C=CC(OCC=CCF)c1ccncc1 + ClCl (chlorine) ⇌ C=CC(Cl)(OCC=CCF)c1ccncc1 + Cl (hydrogen chloride): -132.1 | -127.0 | 22.2
C=CC(OCC=CCF)c1ccncc1 + ClCl (chlorine) ⇌ C=CC(OCC=CCF)c1ccncc1Cl + Cl (hydrogen chloride): -119.6 | -117.2 | 20.5
C=CC(OCC=CCF)c1ccncc1 + C (methane) ⇌ C=CC (propene) + FCC=CCOCc1ccncc1: 23.8 | 14.2 | -2.5
C=CC(OCC=CCF)c1ccncc1 + Br (hydrogen bromide) ⇌ CC(Br)C(OCC=CCF)c1ccncc1: -84.6 | -37.2 | 6.5
C=CC(OCC=CCF)c1ccncc1 + [H][H] (hydrogen) ⇌ C=CC(OCCCCF)c1ccncc1: -128.1 | -92.2 | 16.1
C=CC(OCC=CCF)c1ccncc1 + ClCl (chlorine) ⇌ C=CC(OCC=CCF)c1ccnc(Cl)c1 + Cl (hydrogen chloride): -128.4 | -124.1 | 21.7
C=CC(OCC=CCF)c1ccncc1 + C=CC=C (1,3-butadiene) ⇌ C=CC(OCC1CC=CCC1CF)c1ccncc1: -168.9 | -103.7 | 18.2
C=CC(OCC=CCF)c1ccncc1 + BrBr (bromine) ⇌ C=CC(OCC(Br)C(Br)CF)c1ccncc1: -115.6 | -62.3 | 10.9
C#Cc1ccc2ccc(CN)cc2n1 + ClCl (chlorine) ⇌ C#Cc1nc2cc(CN)ccc2cc1Cl + Cl (hydrogen chloride): -114.7 | -112.6 | 19.7
C#Cc1ccc2ccc(CN)cc2n1 + O[N+](=O)[O-] (nitric acid) ⇌ C#Cc1cc([N+](=O)[O-])c2ccc(CN)cc2n1 + O (water): -103.9 | -98.3 | 17.2
C#Cc1ccc2ccc(CN)cc2n1 + C (methane) ⇌ C#C (acetylene) + Cc1ccc2ccc(CN)cc2n1: 19.6 | 16.9 | -3.0
C#Cc1ccc2ccc(CN)cc2n1 + O[N+](=O)[O-] (nitric acid) ⇌ C#Cc1nc2cc(CN)ccc2cc1[N+](=O)[O-] + O (water): -100.4 | -94.7 | 16.6
C#Cc1ccc2ccc(CN)cc2n1 + ClCl (chlorine) ⇌ C#Cc1cc(Cl)c2ccc(CN)cc2n1 + Cl (hydrogen chloride): -121.8 | -119.7 | 21.0
C#Cc1ccc2ccc(CN)cc2n1 + C (methane) ⇌ C#Cc1ccc2ccc(C)cc2n1 + CN (methylamine): 17.2 | 7.7 | -1.4
C#Cc1ccc2ccc(CN)cc2n1 + ClCl (chlorine) ⇌ C#Cc1ccc2ccc(C(N)Cl)cc2n1 + Cl (hydrogen chloride): -141.4 | -137.1 | 24.0
C#Cc1ccc2ccc(CN)cc2n1 + [H][H] (hydrogen) ⇌ C=Cc1ccc2ccc(CN)cc2n1: -183.1 | -146.2 | 25.6
CC(=O)Oc1cccnc1-c1ccccc1 + O[N+](=O)[O-] (nitric acid) ⇌ CC(=O)Oc1ccc([N+](=O)[O-])nc1-c1ccccc1 + O (water): -120.3 | -114.6 | 20.1
CC(=O)Oc1cccnc1-c1ccccc1 + ClCl (chlorine) ⇌ CC(=O)Oc1ccc(Cl)nc1-c1ccccc1 + Cl (hydrogen chloride): -127.0 | -124.9 | 21.9
CC(=O)Oc1cccnc1-c1ccccc1 + O (water) ⇌ CC(=O)O (acetic acid) + Oc1cccnc1-c1ccccc1: -11.3 | -17.7 | 3.1
CC(=O)Oc1cccnc1-c1ccccc1 + O[N+](=O)[O-] (nitric acid) ⇌ CC(=O)Oc1cc([N+](=O)[O-])cnc1-c1ccccc1 + O (water): -117.3 | -111.2 | 19.5
CC(=O)Oc1cccnc1-c1ccccc1 + ClCl (chlorine) ⇌ CC(=O)Oc1cccnc1-c1cccc(Cl)c1 + Cl (hydrogen chloride): -125.0 | -121.7 | 21.3
CC(=O)Oc1cccnc1-c1ccccc1 + C (methane) ⇌ CC (ethane) + O=COc1cccnc1-c1ccccc1: 46.0 | 44.0 | -7.7
CC(=O)Oc1cccnc1-c1ccccc1 + ClCl (chlorine) ⇌ O=C(CCl)Oc1cccnc1-c1ccccc1 + Cl (hydrogen chloride): -94.7 | -90.9 | 15.9
CC(=O)CNC(=O)CC#N + C (methane) ⇌ CC#N (acetonitrile) + CC(=O)CNC(C)=O: -2.2 | -10.0 | 1.7
CC(=O)CNC(=O)CC#N + C#N (hydrogen cyanide) ⇌ CC(O)(C#N)CNC(=O)CC#N: -50.2 | 4.4 | -0.8
CC(=O)CNC(=O)CC#N + C (methane) ⇌ CC (ethane) + N#CCC(=O)NCC=O: 45.3 | 44.1 | -7.7
CC(=O)CNC(=O)CC#N + O (water) ⇌ CC(O)(O)CNC(=O)CC#N: -28.6 | 26.0 | -4.6
CC(=O)CNC(=O)CC#N + O (water) ⇌ CC(=O)CNC(=O)CC(N)=O: -87.6 | -38.4 | 6.7
CC(=O)CNC(=O)CC#N + O (water) ⇌ CC(=O)CN + N#CCC(=O)O: 41.9 | 33.9 | -5.9
CC(=O)CNC(=O)CC#N + ClCl (chlorine) ⇌ CC(=O)CNC(=O)C(Cl)C#N + Cl (hydrogen chloride): -85.2 | -81.8 | 14.3
CC(=O)CNC(=O)CC#N + NO (hydroxylamine) ⇌ CC(CNC(=O)CC#N)=NO + O (water): -41.6 | -31.1 | 5.4
CC(=N)C(F)(F)F + [H][H] (hydrogen) ⇌ CC(N)C(F)(F)F: -113.2 | -75.0 | 13.1
CC(=N)C(F)(F)F + C (methane) ⇌ CC(F)(F)F + CC=N: 0.5 | -4.4 | 0.8
CC(=N)C(F)(F)F + ClCl (chlorine) ⇌ N=C(CCl)C(F)(F)F + Cl (hydrogen chloride): -100.2 | -97.8 | 17.1
CC(=N)C(F)(F)F + C (methane) ⇌ CC (ethane) + N=CC(F)(F)F: 39.8 | 36.7 | -6.4
CC(=NO)C1CO1 + ClCl (chlorine) ⇌ ON=C(CCl)C1CO1 + Cl (hydrogen chloride): -109.5 | -106.4 | 18.6
CC(=NO)C1CO1 + [H][H] (hydrogen) ⇌ CC(NO)C1CO1: -55.9 | -19.4 | 3.4
CC(=NO)C1CO1 + C (methane) ⇌ CC (ethane) + ON=CC1CO1: 30.0 | 26.5 | -4.6
CC(=NO)C1CO1 + ClCl (chlorine) ⇌ CC(=NO)C1(Cl)CO1 + Cl (hydrogen chloride): -125.5 | -125.2 | 21.9
CC(=NO)C1CO1 + O (water) ⇌ CC(=NO)C(O)CO: -100.5 | -56.6 | 9.9
O=C(O)COC(=O)C[N+](=O)[O-] + CN (methylamine) ⇌ CNC(=O)COC(=O)C[N+](=O)[O-] + O (water): -40.3 | -36.7 | 6.4
O=C(O)COC(=O)C[N+](=O)[O-] + CO (methanol) ⇌ COC(=O)COC(=O)C[N+](=O)[O-] + O (water): -23.1 | -17.6 | 3.1
O=C(O)COC(=O)C[N+](=O)[O-] + ClCl (chlorine) ⇌ O=C(O)COC(=O)C(Cl)[N+](=O)[O-] + Cl (hydrogen chloride): -86.8 | -83.5 | 14.6
O=C(O)COC(=O)C[N+](=O)[O-] + 3 [H][H] (hydrogen) ⇌ NCC(=O)OCC(=O)O + 2 O (water): -460.5 | -447.9 | 78.5
O=C(O)COC(=O)C[N+](=O)[O-] ⇌ COC(=O)C[N+](=O)[O-] + O=C=O (carbon dioxide): -34.9 | -81.5 | 14.3
O=C(O)COC(=O)C[N+](=O)[O-] + C (methane) ⇌ CCOC(=O)C[N+](=O)[O-] + O=CO (formic acid): 20.6 | 10.4 | -1.8
O=C(O)COC(=O)C[N+](=O)[O-] + C (methane) ⇌ CC[N+](=O)[O-] + O=COCC(=O)O: 11.3 | 1.6 | -0.3
O=C(O)COC(=O)C[N+](=O)[O-] + ClCl (chlorine) ⇌ O=C(C[N+](=O)[O-])OC(Cl)C(=O)O + Cl (hydrogen chloride): -97.7 | -95.1 | 16.7
NC1C=CCC=C1 + [H][H] (hydrogen) ⇌ NC1C=CCCC1: -112.4 | -74.4 | 13.0
NC1C=CCC=C1 + ClCl (chlorine) ⇌ NC1C=CC(Cl)C=C1 + Cl (hydrogen chloride): -124.4 | -122.5 | 21.5
NC1C=CCC=C1 + Br (hydrogen bromide) ⇌ NC1C=CCC(Br)C1: -69.0 | -22.9 | 4.0
NC1C=CCC=C1 + O (water) ⇌ NC1C=CCC(O)C1: -45.8 | 5.5 | -1.0
NC1C=CCC=C1 + Br (hydrogen bromide) ⇌ NC1C=CCCC1Br: -73.7 | -26.9 | 4.7
NC1C=CCC=C1 + Cl (hydrogen chloride) ⇌ NC1C=CCC(Cl)C1: -61.1 | -15.0 | 2.6
NC1C=CCC=C1 + ClCl (chlorine) ⇌ NC1(Cl)C=CCC=C1 + Cl (hydrogen chloride): -148.6 | -146.1 | 25.6
NC1C=CCC=C1 + BrBr (bromine) ⇌ NC1C=CCC(Br)C1Br: -120.9 | -70.7 | 12.4
CC(C)CC=NC[N+](=O)[O-] + C (methane) ⇌ C=NC[N+](=O)[O-] + CCC(C)C: 44.3 | 34.0 | -6.0
CC(C)CC=NC[N+](=O)[O-] + ClCl (chlorine) ⇌ CC(C)(Cl)CC=NC[N+](=O)[O-] + Cl (hydrogen chloride): -138.8 | -134.2 | 23.5
CC(C)CC=NC[N+](=O)[O-] + ClCl (chlorine) ⇌ CC(C)CC=NC(Cl)[N+](=O)[O-] + Cl (hydrogen chloride): -114.9 | -111.7 | 19.6
CC(C)CC=NC[N+](=O)[O-] + [H][H] (hydrogen) ⇌ CC(C)CCNC[N+](=O)[O-]: -105.9 | -68.1 | 11.9
CC(C)CC=NC[N+](=O)[O-] + 3 [H][H] (hydrogen) ⇌ CC(C)CC=NCN + 2 O (water): -448.2 | -434.9 | 76.2
CS(=O)(=O)C1CC1C=COC(F)(F)F + O (water) ⇌ CS(=O)(=O)C1CC1C(O)COC(F)(F)F: -50.4 | -3.7 | 0.6
CS(=O)(=O)C1CC1C=COC(F)(F)F + Br (hydrogen bromide) ⇌ CS(=O)(=O)C1CC1CC(Br)OC(F)(F)F: -64.3 | -16.5 | 2.9
CS(=O)(=O)C1CC1C=COC(F)(F)F + [H][H] (hydrogen) ⇌ CC(CC=COC(F)(F)F)S(C)(=O)=O: -148.0 | -114.6 | 20.1
CS(=O)(=O)C1CC1C=COC(F)(F)F + ClCl (chlorine) ⇌ O=S(=O)(CCl)C1CC1C=COC(F)(F)F + Cl (hydrogen chloride): -96.2 | -91.4 | 16.0
CS(=O)(=O)C1CC1C=COC(F)(F)F + BrBr (bromine) ⇌ CS(=O)(=O)C1CC1C(Br)C(Br)OC(F)(F)F: -108.7 | -56.6 | 9.9
CS(=O)(=O)C1CC1C=COC(F)(F)F + O (water) ⇌ CS(=O)(=O)C1CC1CC(O)OC(F)(F)F: -76.1 | -26.3 | 4.6
CS(=O)(=O)C1CC1C=COC(F)(F)F + ClCl (chlorine) ⇌ CS(=O)(=O)C1(Cl)CC1C=COC(F)(F)F + Cl (hydrogen chloride): -101.2 | -98.6 | 17.3
CS(=O)(=O)C1CC1C=COC(F)(F)F + C (methane) ⇌ C=COC(F)(F)F + CC1CC1S(C)(=O)=O: 17.0 | 4.0 | -0.7
COCC(O)CO[N+](=O)[O-] + C (methane) ⇌ CC(O)CO[N+](=O)[O-] + COC (dimethyl ether): 21.3 | 13.5 | -2.4
COCC(O)CO[N+](=O)[O-] + C (methane) ⇌ COCC(C)O + CO[N+](=O)[O-] (methyl nitrate): 13.9 | 4.7 | -0.8
COCC(O)CO[N+](=O)[O-] ⇌ COC=CCO[N+](=O)[O-] + O (water): 28.7 | -17.2 | 3.0
COCC(O)CO[N+](=O)[O-] ⇌ COCC(=O)CO[N+](=O)[O-] + [H][H] (hydrogen): 78.2 | 40.6 | -7.1
COCC(O)CO[N+](=O)[O-] + ClCl (chlorine) ⇌ COC(Cl)C(O)CO[N+](=O)[O-] + Cl (hydrogen chloride): -138.6 | -135.1 | 23.7
COCC(O)CO[N+](=O)[O-] + ClCl (chlorine) ⇌ COCC(O)(Cl)CO[N+](=O)[O-] + Cl (hydrogen chloride): -135.7 | -132.0 | 23.1
COCC(O)CO[N+](=O)[O-] ⇌ COCC=CO[N+](=O)[O-] + O (water): 56.8 | 6.6 | -1.2
COCC(O)CO[N+](=O)[O-] + O (water) ⇌ COCC(O)CO + O[N+](=O)[O-] (nitric acid): 14.5 | 9.4 | -1.6